A distorted molecule, calculated forces (eV/Å, ±0.009) and positions (Å). Atoms in the order of the SMILES, hydrogens last

## C=CC(=C=O)CCC(C)=O

Energy above the relaxed shape: 0.723 eV

| atom | Fx (eV/Å) | Fy (eV/Å) | Fz (eV/Å) | x (Å) | y (Å) | z (Å) |
| --- | --- | --- | --- | --- | --- | --- |
| C1 | 1.792 | 1.212 | -0.968 | -0.148 | -2.133 | -1.897 |
| C2 | 0.106 | 0.112 | 0.992 | 0.900 | -1.300 | -1.737 |
| C3 | -0.262 | -1.160 | -3.486 | 1.361 | -0.706 | -0.440 |
| C4 | -3.521 | -2.288 | 0.092 | 2.425 | 0.054 | -0.443 |
| O5 | 4.267 | 3.174 | -0.085 | 3.270 | 0.780 | -0.450 |
| C6 | -2.463 | 1.359 | 3.696 | 0.591 | -0.943 | 0.722 |
| C7 | 1.120 | -0.063 | -3.515 | -0.723 | -0.046 | 0.849 |
| C8 | 0.285 | 0.867 | -0.002 | -0.400 | 1.399 | 1.074 |
| C9 | 0.447 | -1.312 | 0.068 | -1.552 | 2.391 | 0.881 |
| O10 | -0.465 | -0.031 | -0.036 | 0.729 | 1.761 | 1.353 |
| H11 | -0.119 | -0.194 | -0.667 | -0.372 | -2.502 | -2.867 |
| H12 | -1.207 | -0.585 | 1.741 | -0.756 | -2.453 | -1.133 |
| H13 | 0.195 | 0.047 | -0.419 | 1.478 | -1.022 | -2.595 |
| H14 | 0.221 | -0.680 | -0.037 | 0.230 | -1.950 | 0.811 |
| H15 | -0.134 | -0.466 | -0.452 | 1.145 | -0.671 | 1.642 |
| H16 | 1.074 | 0.051 | 1.360 | -1.392 | -0.123 | -0.093 |
| H17 | -1.278 | -0.886 | 1.795 | -1.311 | -0.352 | 1.641 |
| H18 | -0.438 | -0.429 | -0.017 | -2.413 | 2.060 | 1.439 |
| H19 | -0.101 | 0.508 | 0.243 | -1.785 | 2.342 | -0.188 |
| H20 | 0.482 | 0.763 | -0.306 | -1.322 | 3.350 | 1.287 |